Distorted molecules, calculated positions (Å) and forces (eV/Å, ±0.009). Atoms in the order of the SMILES, hydrogens last

C=CC[C@H]1C=C(CCl)C1

Energy above the relaxed shape: 4.234 eV

atom	x (Å)	y (Å)	z (Å)	Fx (eV/Å)	Fy (eV/Å)	Fz (eV/Å)
C1	-3.018	0.268	-1.192	-3.096	-2.645	-1.638
C2	-2.305	1.087	-0.579	6.851	3.100	3.273
C3	-0.680	1.153	-0.675	-1.795	2.073	-2.567
C4	0.124	0.847	0.560	-0.154	-5.318	-4.034
C5	-0.116	-0.768	0.833	14.011	7.579	-3.236
C6	1.447	-0.886	0.596	-7.674	4.787	1.046
C7	2.315	-1.943	0.746	2.796	-3.743	1.565
Cl8	3.212	-2.151	-0.916	-0.356	-0.231	1.111
C9	1.679	0.766	0.346	-3.854	-5.819	-3.091
H10	-2.736	-0.433	-1.893	1.208	-1.192	-1.373
H11	-4.026	0.173	-0.960	-1.855	0.218	0.283
H12	-2.651	1.752	0.187	-0.551	0.218	0.196
H13	-0.499	2.285	-0.874	-0.035	-1.739	-0.284
H14	-0.388	0.514	-1.595	-0.151	1.118	1.526
H15	-0.247	1.365	1.298	-1.366	3.078	4.164
H16	-0.749	-1.412	1.068	-5.717	-5.291	1.976
H17	3.150	-1.787	1.559	-1.381	-0.182	-1.786
H18	1.752	-2.919	1.051	1.152	1.547	-0.971
H19	2.047	0.834	-0.712	-0.438	0.596	1.118
H20	2.245	1.151	1.065	2.404	1.846	2.722

O=C1C[C@H](Oc2ccccc2)CO1

Energy above the relaxed shape: 3.736 eV

atom	x (Å)	y (Å)	z (Å)	Fx (eV/Å)	Fy (eV/Å)	Fz (eV/Å)
O1	2.969	3.397	0.478	0.143	0.089	0.076
C2	2.212	2.646	-0.056	-0.224	-0.161	-0.101
C3	0.715	2.786	-0.233	0.026	0.102	-0.071
C4	0.258	1.391	-0.599	-0.261	-0.771	0.904
O5	-0.057	0.737	0.619	-0.607	-1.456	-0.310
C6	-0.753	-0.896	0.531	6.044	13.245	4.762
C7	-0.935	-1.170	-0.631	-2.645	-4.959	-9.170
C8	-1.493	-2.448	-0.569	-0.840	-1.764	-1.196
C9	-1.706	-3.074	0.649	-0.096	-0.190	-0.225
C10	-1.354	-2.413	1.824	-0.406	-1.121	1.533
C11	-0.800	-1.145	1.780	-1.412	-3.773	4.384
C12	1.517	0.804	-1.239	-0.044	0.130	-0.126
O13	2.622	1.489	-0.642	0.065	0.017	0.011
H14	0.535	3.488	-1.047	0.026	0.063	-0.024
H15	0.248	3.164	0.670	0.005	-0.024	-0.002
H16	-0.601	1.379	-1.270	-0.029	0.091	-0.225
H17	-0.777	-0.711	-1.595	0.166	0.391	0.461
H18	-1.758	-2.947	-1.490	-0.084	-0.185	0.002
H19	-2.135	-4.064	0.687	0.013	0.035	-0.017
H20	-1.510	-2.890	2.782	-0.086	-0.172	-0.005
H21	-0.520	-0.619	2.681	0.147	0.411	-0.643
H22	1.532	0.976	-2.316	0.086	0.012	-0.058
H23	1.630	-0.256	-1.035	0.012	-0.010	0.042